**Calculated enthalpies of isomers (gas phase, 298.15 K, machine-learned potential, ±0.3 kcal/mol)**

C16H21N3O2:

isomer: ΔH relative to the lowest isomer listed (kcal/mol)
COc1c(C)cc2cncnc2c1/C=C\C(C)(C)CNO: 3.0
COc1c(C)cc2cncnc2c1/C=C/C(C)(C)CNO: 0.0

C15H17F4NO2:

C=C[C@@H]1CCCC[C@@H](NC(=O)c2oc(F)cc2C(F)(F)F)C1: 0.6
C=C[C@@H]1CCCC[C@H](NC(=O)c2oc(F)cc2C(F)(F)F)C1: 0.0